# Deprotonation enthalpies (computed, isolated molecules, 298.15 K, ±0.6 kcal/mol)

## CC(C)c1nc2ccc(C(=O)O)cc2[nH]1

ion formed: atom | deprotonation enthalpy (kcal/mol)
CC(C)c1nc2ccc(C(=O)O)cc2[n-]1: N | 332.7
CC(C)c1nc2ccc(C(=O)[O-])cc2[nH]1: O | 341.0

## CC(C)c1nc2ccc(C(N)=O)cc2[nH]1

CC(C)c1nc2ccc(C(N)=O)cc2[n-]1: N | 333.9
CC(C)c1nc2ccc(C([NH-])=O)cc2[nH]1: N | 354.8